Calculated heats of reaction (gas phase, 298.15 K, from a machine-learned potential, ±4 kJ/mol):

reaction                                                                                                        type                                             heat of reaction (kJ/mol)
COC(=O)CC(C)OC(=O)CC(C)(C)C + methane, C = ethane, CC + COC(=O)CCOC(=O)CC(C)(C)C                                exchange of groups with methane                  28
COC(=O)CC(C)OC(=O)CC(C)(C)C + methane, C = ethane, CC + COC(=O)CC(C)OC(=O)CC(C)C                                exchange of groups with methane                  24
COC(=O)CC(C)OC(=O)C[N+](=O)[O-] + water, O = CC(CC(=O)O)OC(=O)C[N+](=O)[O-] + methanol, CO                      hydrolysis of the C(=O)-O bond                   23
COC(=O)CC(C)OC(=O)C[N+](=O)[O-] + chlorine, ClCl = COC(=O)C(Cl)C(C)OC(=O)C[N+](=O)[O-] + hydrogen chloride, Cl  chlorination of a saturated carbon               -102
COCC(=O)OC(C)CC#N + chlorine, ClCl = COC(Cl)C(=O)OC(C)CC#N + hydrogen chloride, Cl                              chlorination of a saturated carbon               -120
COCC(=O)OC(C)CC#N + methane, C = CC(CC#N)OC=O + CCOC                                                            exchange of groups with methane                  27
COCC(=O)OC(C)Cc1ccc(OC)cc1 + methane, C = dimethyl ether, COC + COc1ccc(CC(C)OC(C)=O)cc1                        exchange of groups with methane                  12
COCC(=O)OC(C)Cc1ccc(OC)cc1 + nitric acid, O[N+](=O)[O-] = COCC(=O)OC(C)Cc1ccc(OC)cc1[N+](=O)[O-] + water, O     nitration of the aromatic ring with nitric acid  -114